Isomers, calculated (isolated molecules, 298.15 K, ±1.7 kJ/mol):

**C18H22F2N4**

isomer: enthalpy above the lowest of these (kJ/mol)
- FC(F)[C@@H]1CCC[C@@]2(CCCc3nccc4cnnnc34)CC[C@H]12: 51
- FC(F)[C@@H]1CCC[C@]2(CCCc3nccc4cnnnc34)CC[C@@H]12: 38
- FC(F)[C@@H]1CCC[C@@]2(CCCc3nccc4cnnnc34)CC[C@@H]12: 3
- FC(F)[C@@H]1CCC[C@]2(CCCc3nccc4cnnnc34)CC[C@H]12: 0

**C6H16BNOSi**

- CC(=O)NCB[Si](C)(C)C: 231
- CC(=O)NBC[Si](C)(C)C: 0